# Calculated deprotonation enthalpies (isolated molecules, 298.15 K, ±3 kJ/mol)

## O=C(O)c1nc2ccc(-c3ccccc3)cc2[nH]1

ion formed: atom, deprotonation enthalpy (kJ/mol)
O=C(O)c1nc2ccc(-c3ccccc3)cc2[n-]1: N, 1369
O=C([O-])c1nc2ccc(-c3ccccc3)cc2[nH]1: O, 1388

## COc1ccc(C(O)C=CC=O)cc1

COc1ccc(C([O-])C=CC=O)cc1: O, 1486